## Conformers of C=C[C@H]1C[C@@]2(/C=C/c3c[nH]cn3)CC[C@H]2C[C@H]1Sc1ccn[nH]1, computed (isolated molecules, atoms numbered as in the SMILES, hydrogens last, machine-learned potential, ±0.004 eV)

| conformer | shape | energy above the lowest (eV) |
| --- | --- | --- |
| 1 | C1-C2-C3-C4 0°; C4-C5-C6-C7 116°; C6-C7-C8-C9 179°; C16-C17-S18-C19 -47°; C17-S18-C19-C20 -83°; C2 on C3 equatorial; C6 on C5 axial; C13 on C5 axial; C14 on C15 axial; S18 on C17 axial | 0.000 |
| 2 | C1-C2-C3-C4 123°; C4-C5-C6-C7 -116°; C6-C7-C8-C9 -179°; C16-C17-S18-C19 -124°; C17-S18-C19-C20 -81°; C2 on C3 equatorial; C6 on C5 axial; C13 on C5 axial; C14 on C15 axial; S18 on C17 axial | 0.001 |
| 3 | C1-C2-C3-C4 7°; C4-C5-C6-C7 -114°; C6-C7-C8-C9 -180°; C16-C17-S18-C19 62°; C17-S18-C19-C20 -94° | 0.020 |
| 4 | C1-C2-C3-C4 125°; C4-C5-C6-C7 -116°; C6-C7-C8-C9 -3°; C16-C17-S18-C19 -151°; C17-S18-C19-C20 61°; C2 on C3 equatorial; C6 on C5 axial; C13 on C5 axial; C14 on C15 axial; S18 on C17 axial | 0.047 |
| 5 | C1-C2-C3-C4 112°; C4-C5-C6-C7 -121°; C6-C7-C8-C9 -179°; C16-C17-S18-C19 52°; C17-S18-C19-C20 -79° | 0.053 |